**Conformers (computed, gas phase, atoms numbered as in the SMILES, hydrogens last, ±0.1 kcal/mol)**

CC#Cc1cccc(OC(C)=O)c1:

conformer: shape, relative energy (kcal/mol)
1: C7-C8-O9-C10 67°; C8-O9-C10-C11 180°, 0.00
2: C7-C8-O9-C10 -93°; C8-O9-C10-C11 -180°, 0.15
3: C7-C8-O9-C10 93°; C8-O9-C10-C11 0°, 3.68

CC(=O)Cc1cccc(-c2ccc(C)cc2)c1:

1: C1-C2-C4-C5 77°; C2-C4-C5-C6 -111°; C8-C9-C10-C11 -37°, 0.00
2: C1-C2-C4-C5 -71°; C2-C4-C5-C6 -65°; C8-C9-C10-C11 38°, 0.09
3: C1-C2-C4-C5 -65°; C2-C4-C5-C6 -73°; C8-C9-C10-C11 -142°, 0.16
4: C1-C2-C4-C5 -67°; C2-C4-C5-C6 118°; C8-C9-C10-C11 -37°, 0.23
5: C1-C2-C4-C5 -54°; C2-C4-C5-C6 -74°; C8-C9-C10-C11 -39°, 0.28

CC(=O)Cc1cccc(-c2ccc(N)cc2)c1:

1: C1-C2-C4-C5 -75°; C2-C4-C5-C6 110°; C8-C9-C10-C11 36°; C12-C13-N14-H28 -28°, 0.00
2: C1-C2-C4-C5 -65°; C2-C4-C5-C6 113°; C8-C9-C10-C11 36°; C12-C13-N14-H28 155°, 0.06
3: C1-C2-C4-C5 -64°; C2-C4-C5-C6 -67°; C8-C9-C10-C11 -142°; C12-C13-N14-H28 26°, 0.12
4: C1-C2-C4-C5 -67°; C2-C4-C5-C6 119°; C8-C9-C10-C11 144°; C12-C13-N14-H28 -26°, 0.22
5: C1-C2-C4-C5 -169°; C2-C4-C5-C6 113°; C8-C9-C10-C11 -141°; C12-C13-N14-H28 155°, 1.08